Computed bonds broken and formed (isolated molecules, 298.15 K, bond dissociation enthalpies in kJ/mol, machine-learned potential, ±2 kJ/mol)

CSc1cc(C(C)=O)[nH]n1 + chloromethane (CCl) → CSc1cc(C)[nH]n1 + acetyl chloride (CC(=O)Cl); broken C-C in CSc1cc(C(C)=O)[nH]n1 447, C-Cl in chloromethane (CCl) 350; formed C-C in CSc1cc(C)[nH]n1 465, C-Cl in acetyl chloride (CC(=O)Cl) 352; ΔH 797 - 817 = -20 kJ/mol